Isomers, calculated (isolated molecules, 298.15 K)

C10H15F3OS (±0.011 eV)

isomer: ΔH relative to the lowest isomer listed (eV)
FC(F)(F)O[C@@H]1SCC[C@@H]2CCCC[C@@H]21: 0.185
FC(F)(F)O[C@@H]1SCC[C@@H]2CCCC[C@H]21: 0.092
FC(F)(F)O[C@@H]1SCC[C@H]2CCCC[C@H]21: 0.085
FC(F)(F)O[C@@H]1SCC[C@H]2CCCC[C@@H]21: 0.000

C8H10O (±0.008 eV)

C#CCC(=O)/C=C\CC: 0.090
C#CCC(=O)/C=C/CC: 0.000

C11H11N5O3S (±0.04 eV)

NC(=O)c1onnc1/N=C/[C@@H]1CCSc2cnoc2C1: 0.466
COc1nnc(CCOc2cnnc(S)n2)cc1C=O: 0.000

C10H14N2S (±0.01 eV)

C1CC[C@H]2Cc3nsnc3C[C@H]2C1: 0.100
C1CC[C@@H]2Cc3nsnc3C[C@H]2C1: 0.000

C8H14OS2 (±0.009 eV)

C1C[C@@H]2CSCC[C@@H]2OCS1: 0.013
C1C[C@@H]2CSCC[C@H]2OCS1: 0.000

C4H6N2S (±0.014 eV)

SN1C=CNC=C1: 1.686
CC#CNC(N)=S: 1.334
N#CC(=S)CCN: 1.022
C/N=C(\C#N)CS: 0.898
CS/C=N/CC#N: 0.867
C/N=C(\S)CC#N: 0.655
NCc1cscn1: 0.139
N#CCCC(N)=S: 0.000

C3H6O3S (±0.014 eV)

CC(=O)OOCS: 2.912
CSCC(=O)OO: 2.716
CS(=O)(=O)[C@@H]1CO1: 2.200
C[S@@](=O)C(=O)CO: 1.641
C[S@@](=O)COC=O: 1.439
CC(=O)S(C)(=O)=O: 1.017
O=C(CO)[C@@H](O)S: 0.867
C[S@@](=O)CC(=O)O: 0.599
O=C(CO)OCS: 0.494
O=C(CS)OCO: 0.305
CSCOC(=O)O: 0.044
O=C(O)[C@@H](O)CS: 0.000

C4H9NO2S (±0.008 eV)

CS(=O)(=O)C/C=C/N: 0.122
CS(=O)(=O)C/C=C\N: 0.000